**Vibrations (calculated, gas phase, harmonic)**

Nc1ccc(C2CC2)nc1, C8H10N2

Frequencies (harmonic, cm-1): 56, 113, 175, 244, 251, 334, 402, 412, 442, 510, 536, 651, 654, 713, 763, 794, 834, 842, 854, 912, 930, 934, 966, 1037, 1050, 1059, 1073, 1108, 1140, 1156, 1207, 1217, 1244, 1290, 1312, 1321, 1412, 1452, 1476, 1512, 1543, 1623, 1650, 1669, 3143, 3145, 3147, 3172, 3190, 3196, 3229, 3243, 3559, 3660
Zero-point energy: 105.2 kcal/mol
Entropy at 298.15 K (vibrations below 60 cm^-1 counted as 60): 384.5 J/(mol K)
Rotational constants (GHz): 4.232, 0.769, 0.686

O=C(O)c1ccc(Br)cn1, C6H4BrNO2

Frequencies (harmonic, cm-1): 77, 95, 154, 253, 259, 281, 415, 467, 472, 529, 642, 695, 699, 731, 802, 814, 878, 946, 1004, 1034, 1111, 1130, 1150, 1245, 1304, 1314, 1387, 1428, 1502, 1605, 1628, 1836, 3200, 3210, 3227, 3630
Zero-point energy: 58.8 kcal/mol
Entropy at 298.15 K (vibrations below 60 cm^-1 counted as 60): 389.4 J/(mol K)
Rotational constants (GHz): 3.896, 0.383, 0.349